## Bond dissociation enthalpy by substituent (calculated, gas phase, 298.15 K, machine-learned potential, ±0.7 kcal/mol)

| substituent | molecule | product | bond dissociation enthalpy (kcal/mol) |
| --- | --- | --- | --- |
| oxiranyl | FC(F)(F)c1ccc(CC(=S)OCC2CO2)cc1 | FC(F)(F)c1ccc([CH]C(=S)OCC2CO2)cc1 + [H] | 82.0 |
| carboxy | O=C(O)COC(=S)Cc1ccc(C(F)(F)F)cc1 | O=C(O)COC(=S)[CH]c1ccc(C(F)(F)F)cc1 + [H] | 81.9 |
| allyl | C=CCCOC(=S)Cc1ccc(C(F)(F)F)cc1 | C=CCCOC(=S)[CH]c1ccc(C(F)(F)F)cc1 + [H] | 83.2 |
| H | COC(=S)Cc1ccc(C(F)(F)F)cc1 | COC(=S)[CH]c1ccc(C(F)(F)F)cc1 + [H] | 83.5 |
| methylsulfinyl | CS(=O)COC(=S)Cc1ccc(C(F)(F)F)cc1 | CS(=O)COC(=S)[CH]c1ccc(C(F)(F)F)cc1 + [H] | 82.5 |